Relaxed molecules, calculated positions (Å). Atoms in no particular order

| atom | x (Å) | y (Å) | z (Å) |
| --- | --- | --- | --- |
| H1 | 1.747 | 1.365 | -3.344 |
| C2 | -0.218 | -0.279 | 2.244 |
| B3 | 0.171 | 0.780 | -2.358 |
| H4 | 1.984 | -0.438 | -1.825 |
| H5 | 0.424 | -1.133 | 2.505 |
| H6 | -1.530 | 0.423 | -1.528 |
| H7 | 0.349 | 0.610 | 2.523 |
| H8 | 0.424 | -1.278 | -1.665 |
| O9 | 0.809 | 1.539 | -3.287 |
| O10 | -1.151 | 0.997 | -2.202 |
| C11 | 0.969 | -0.037 | -0.038 |
| H12 | -1.489 | -0.571 | 3.812 |
| N13 | -1.532 | -0.278 | 2.846 |
| H14 | -2.149 | -0.906 | 2.348 |
| O15 | -1.358 | -0.558 | 0.165 |
| O16 | 1.924 | 0.409 | 0.557 |
| C17 | -0.325 | -0.309 | 0.750 |
| C18 | 0.951 | -0.334 | -1.503 |

Bonds of each atom but hydrogen, with their lengths:
C2: H5 1.100, H7 1.091, N13 1.445, C17 1.498
B3: O9 1.359, O10 1.349, C18 1.606
O9: H1 0.956, B3 1.359
O10: B3 1.349, H6 0.963
C11: O16 1.210, C17 1.539, C18 1.495
N13: C2 1.445, H12 1.010, H14 1.011
O15: C17 1.213
O16: C11 1.210
C17: C2 1.498, C11 1.539, O15 1.213
C18: B3 1.606, H4 1.087, H8 1.093, C11 1.495

Double bonds: C11=O16, O15=C17

SMILES: NCC(=O)C(=O)CB(O)O

Atoms in the order of the SMILES: N13, C2, C17, O15, C11, O16, C18, B3, O9, O10

---

| atom | x (Å) | y (Å) | z (Å) |
| --- | --- | --- | --- |
| C1 | -0.793 | 0.057 | -2.565 |
| H2 | 1.127 | 1.359 | 3.377 |
| H3 | -0.904 | -0.989 | 2.475 |
| C4 | 0.564 | -0.230 | -2.454 |
| H5 | -2.606 | 0.480 | -1.486 |
| H6 | 1.161 | -0.387 | -3.341 |
| H7 | -0.266 | 1.543 | 2.296 |
| C8 | -1.550 | 0.255 | -1.407 |
| P9 | 1.278 | -0.248 | 1.577 |
| C10 | 0.413 | -0.122 | -0.031 |
| H11 | -1.559 | 0.326 | 0.720 |
| H12 | 0.175 | -2.349 | 2.103 |
| C13 | 0.127 | -1.339 | 2.507 |
| H14 | 1.326 | 2.168 | 1.822 |
| S15 | -1.625 | 0.172 | -4.114 |
| C16 | 0.808 | 1.360 | 2.335 |
| H17 | 0.452 | -1.373 | 3.546 |
| H18 | 2.209 | -0.544 | -1.121 |
| H19 | -0.541 | 0.014 | -4.879 |
| C20 | 1.153 | -0.318 | -1.197 |
| C21 | -0.949 | 0.166 | -0.161 |

Bonds of each atom but hydrogen, with their lengths:
C1: C4 1.391, C8 1.398, S15 1.762
C4: C1 1.391, H6 1.081, C20 1.391
C8: C1 1.398, H5 1.083, C21 1.386
P9: C10 1.830, C13 1.838, C16 1.839
C10: P9 1.830, C20 1.395, C21 1.398
C13: H3 1.089, P9 1.838, H12 1.089, H17 1.089
S15: C1 1.762, H19 1.336
C16: H2 1.090, H7 1.090, P9 1.839, H14 1.088
C20: C4 1.391, C10 1.395, H18 1.083
C21: C8 1.386, C10 1.398, H11 1.083

Aromatic bonds: C1:C4, C1:C8, C4:C20, C8:C21, C10:C20, C10:C21

SMILES: CP(C)c1ccc(S)cc1

Atoms in the order of the SMILES: C16, P9, C13, C10, C20, C4, C1, S15, C8, C21

---

| atom | x (Å) | y (Å) | z (Å) |
| --- | --- | --- | --- |
| N1 | 0.146 | 1.081 | -0.160 |
| C2 | 0.296 | -1.583 | 1.346 |
| O3 | -1.296 | 3.041 | 0.799 |
| H4 | 0.368 | -3.605 | 2.324 |
| C5 | 0.285 | -1.285 | 0.016 |
| H6 | 0.403 | -4.443 | -0.276 |
| C7 | 0.232 | -0.053 | -0.736 |
| C8 | -0.893 | 3.275 | -0.455 |
| C9 | 0.098 | 2.258 | -1.003 |
| H10 | 0.272 | -0.868 | 2.149 |
| H11 | 1.075 | 2.747 | -0.987 |
| H12 | -0.878 | 2.208 | 1.073 |
| O13 | 0.330 | -2.430 | -0.724 |
| O14 | -1.260 | 4.224 | -1.088 |
| H15 | -0.160 | 2.050 | -2.043 |
| C16 | 0.348 | -3.003 | 1.434 |
| H17 | 0.270 | -0.156 | -1.823 |
| C18 | 0.367 | -3.459 | 0.154 |

Bonds of each atom but hydrogen, with their lengths:
N1: C7 1.275, C9 1.449
C2: C5 1.363, H10 1.075, C16 1.424
O3: C8 1.338, H12 0.971
C5: C2 1.363, C7 1.444, O13 1.364
C7: N1 1.275, C5 1.444, H17 1.093
C8: O3 1.338, C9 1.522, O14 1.198
C9: N1 1.449, C8 1.522, H11 1.093, H15 1.092
O13: C5 1.364, C18 1.353
O14: C8 1.198
C16: C2 1.424, H4 1.075, C18 1.359
C18: H6 1.074, O13 1.353, C16 1.359

Double bonds: N1=C7, C8=O14
Aromatic bonds: C2:C5, C2:C16, C5:O13, O13:C18, C16:C18

SMILES: O=C(O)C/N=C/c1ccco1

Atoms in the order of the SMILES: O14, C8, O3, C9, N1, C7, C5, C2, C16, C18, O13

---

| atom | x (Å) | y (Å) | z (Å) |
| --- | --- | --- | --- |
| C1 | -0.939 | 0.926 | -0.448 |
| N2 | 1.420 | 1.211 | 1.310 |
| C3 | 1.456 | -0.946 | 1.812 |
| C4 | 2.372 | -0.276 | 2.655 |
| C5 | -1.312 | -1.570 | -1.627 |
| O6 | -3.233 | -1.759 | -3.527 |
| C7 | -2.078 | -0.477 | -2.003 |
| H8 | -2.532 | 1.594 | -1.740 |
| S9 | 3.198 | 2.428 | 2.979 |
| C10 | -0.343 | -1.400 | -0.654 |
| C11 | -1.907 | 0.772 | -1.428 |
| C12 | 2.342 | 1.059 | 2.314 |
| C13 | -0.142 | -0.153 | -0.048 |
| H14 | 0.280 | -2.236 | -0.370 |
| H15 | 1.251 | 2.081 | 0.839 |
| H16 | -0.828 | 1.890 | 0.029 |
| H17 | 4.256 | 2.389 | 2.158 |
| H18 | 2.983 | -0.703 | 3.430 |
| C19 | 0.877 | -0.003 | 0.981 |
| N20 | -3.102 | -0.646 | -3.038 |
| O21 | -3.762 | 0.335 | -3.348 |
| H22 | -1.475 | -2.524 | -2.104 |
| H23 | 1.215 | -1.995 | 1.830 |

Bonds of each atom but hydrogen, with their lengths:
C1: C11 1.386, C13 1.400, H16 1.081
N2: C12 1.372, H15 1.004, C19 1.370
C3: C4 1.414, C19 1.384, H23 1.076
C4: C3 1.414, C12 1.378, H18 1.075
C5: C7 1.387, C10 1.384, H22 1.079
O6: N20 1.223
C7: C5 1.387, C11 1.386, N20 1.466
S9: C12 1.746, H17 1.340
C10: C5 1.384, C13 1.401, H14 1.081
C11: C1 1.386, C7 1.386, H8 1.079
C12: N2 1.372, C4 1.378, S9 1.746
C13: C1 1.400, C10 1.401, C19 1.456
C19: N2 1.370, C3 1.384, C13 1.456
N20: O6 1.223, C7 1.466, O21 1.222
O21: N20 1.222

Double bond: N20=O21
Aromatic bonds: C1:C11, C1:C13, N2:C12, N2:C19, C3:C4, C3:C19, C4:C12, C5:C7, C5:C10, C7:C11, C10:C13

SMILES: O=[N+]([O-])c1ccc(-c2ccc(S)[nH]2)cc1

Atoms in the order of the SMILES: O21, N20, O6, C7, C5, C10, C13, C19, C3, C4, C12, S9, N2, C1, C11